# Bond strengths, computed (isolated molecules, 298.15 K, some bonds left out, from a machine-learned potential, ±2 kJ/mol)

## CC(=O)NCC(=O)N(C)C

| bond | radicals formed | bond dissociation enthalpy (kJ/mol) |
| --- | --- | --- |
| C-C | [CH3] (methyl radical) + CN(C)C(=O)CN[C]=O | 372.7 |
| C-N | C[C]=O (acetyl radical) + CN(C)C(=O)C[NH] | 409.8 |
| C-N | CC([NH])=O + [CH2]C(=O)N(C)C | 397.8 |
| C-C | [CH2]NC(C)=O + CN(C)[C]=O | 339.2 |
| C-N | CC(=O)NC[C]=O + C[N]C | 393.6 |
| C-N | C[N]C(=O)CNC(C)=O + [CH3] (methyl radical) | 377.1 |
| C-H | [CH2]C(=O)NCC(=O)N(C)C + [H] (hydrogen atom) | 411.9 |
| N-H | CC(=O)[N]CC(=O)N(C)C + [H] (hydrogen atom) | 458.5 |
| C-H | CC(=O)N[CH]C(=O)N(C)C + [H] (hydrogen atom) | 356.0 |
| C-H | [CH2]N(C)C(=O)CNC(C)=O + [H] (hydrogen atom) | 388.0 |

## Cc1ccc(CC(=O)OO)cc1

| bond | radicals formed | bond dissociation enthalpy (kJ/mol) |
| --- | --- | --- |
| C-C | [CH3] (methyl radical) + O=C(Cc1cc[c]cc1)OO | 433.7 |
| C-C | Cc1cc[c]cc1 + [CH2]C(=O)OO | 413.9 |
| C-O | Cc1ccc(C[C]=O)cc1 + [O]O | 345.1 |
| O-O | Cc1ccc(CC([O])=O)cc1 + [OH] (hydroxyl radical) | 191.5 |
| C-H | [CH2]c1ccc(CC(=O)OO)cc1 + [H] (hydrogen atom) | 374.8 |
| C-H | Cc1[c]cc(CC(=O)OO)cc1 + [H] (hydrogen atom) | 471.7 |
| C-H | Cc1c[c]c(CC(=O)OO)cc1 + [H] (hydrogen atom) | 473.4 |
| C-H | Cc1ccc([CH]C(=O)OO)cc1 + [H] (hydrogen atom) | 348.8 |
| O-H | Cc1ccc(CC(=O)O[O])cc1 + [H] (hydrogen atom) | 405.4 |

## COC(=O)COC(=O)C(N)Cl

| bond | radicals formed | bond dissociation enthalpy (kJ/mol) |
| --- | --- | --- |
| C-O | [CH3] (methyl radical) + NC(Cl)C(=O)OCC([O])=O | 377.7 |
| C-O | C[O] (methoxy radical) + NC(Cl)C(=O)OC[C]=O | 421.2 |
| C-C | CO[C]=O + [CH2]OC(=O)C(N)Cl | 380.9 |
| C-O | [CH2]C(=O)OC + NC(Cl)C([O])=O | 359.8 |
| C-O | COC(=O)C[O] + NC(Cl)[C]=O | 430.0 |
| C-C | COC(=O)CO[C]=O + N[CH]Cl | 368.2 |
| C-N | COC(=O)COC(=O)[CH]Cl + [NH2] (amino radical) | 349.1 |
| C-Cl | COC(=O)COC(=O)[CH]N + [Cl] (chlorine atom) | 276.7 |
| C-H | COC(=O)[CH]OC(=O)C(N)Cl + [H] (hydrogen atom) | 393.7 |
| C-H | COC(=O)COC(=O)[C](N)Cl + [H] (hydrogen atom) | 351.9 |
| N-H | COC(=O)COC(=O)C([NH])Cl + [H] (hydrogen atom) | 444.4 |

## COC(=O)CCCCS

| bond | radicals formed | bond dissociation enthalpy (kJ/mol) |
| --- | --- | --- |
| C-O | [CH3] (methyl radical) + [O]C(=O)CCCCS | 366.1 |
| C-O | C[O] (methoxy radical) + O=[C]CCCCS | 419.7 |
| C-C | CO[C]=O + [CH2]CCCS | 392.7 |
| C-C | [CH2]C(=O)OC + [CH2]CCS | 359.3 |
| C-C | [CH2]CC(=O)OC + [CH2]CS | 370.2 |
| C-C | [CH2]CCC(=O)OC + [CH2]S | 349.5 |
| C-S | [CH2]CCCC(=O)OC + [SH] (sulfanyl radical) | 312.2 |
| C-H | [CH2]OC(=O)CCCCS + [H] (hydrogen atom) | 416.6 |
| C-H | COC(=O)[CH]CCCS + [H] (hydrogen atom) | 393.3 |
| C-H | COC(=O)C[CH]CCS + [H] (hydrogen atom) | 414.9 |
| C-H | COC(=O)CC[CH]CS + [H] (hydrogen atom) | 410.3 |
| C-H | COC(=O)CCC[CH]S + [H] (hydrogen atom) | 392.1 |
| S-H | COC(=O)CCCC[S] + [H] (hydrogen atom) | 362.0 |